# Conformers (computed, gas phase, atoms numbered as in the SMILES, hydrogens last, ±0.4 kJ/mol)

## O=C[C@@H](/C=C/C1CC1)c1ccc(F)cc1

conformer: shape, ΔE (kJ/mol)
1: O1-C2-C3-C4 115°; C2-C3-C4-C5 -20°; C4-C5-C6-C7 145°; C2-C3-C9-C10 95°, 0.0
2: O1-C2-C3-C4 -4°; C2-C3-C4-C5 135°; C4-C5-C6-C7 92°; C2-C3-C9-C10 126°, 3.7
3: O1-C2-C3-C4 -1°; C2-C3-C4-C5 137°; C4-C5-C6-C7 -90°; C2-C3-C9-C10 -53°, 4.6
4: O1-C2-C3-C4 -8°; C2-C3-C4-C5 -122°; C4-C5-C6-C7 -22°; C2-C3-C9-C10 121°, 4.8
5: O1-C2-C3-C4 102°; C2-C3-C4-C5 127°; C4-C5-C6-C7 20°; C2-C3-C9-C10 119°, 7.5

## CC(=O)OC(=S)CC1CC1

1: C1-C2-O4-C5 -170°; C2-O4-C5-S6 -131°; O4-C5-C7-C8 49°; C5-C7-C8-C9 -166°, 0.0
2: C1-C2-O4-C5 180°; C2-O4-C5-S6 107°; O4-C5-C7-C8 176°; C5-C7-C8-C9 -153°, 0.8
3: C1-C2-O4-C5 172°; C2-O4-C5-S6 141°; O4-C5-C7-C8 -47°; C5-C7-C8-C9 -144°, 1.8

## O[C@@H]1CC[C@@H]2SCC[C@@H]3C[C@@H]3[C@@H]2C1

1: H14-O1-C2-C3 80°, 0.0
2: H14-O1-C2-C3 72°; O1 on C2 axial; S6 on C5 equatorial; C11 on C12 axial, 0.8
3: H14-O1-C2-C3 -58°; O1 on C2 axial; S6 on C5 equatorial; C11 on C12 axial, 7.9
4: H14-O1-C2-C3 -176°, 14.2
5: H14-O1-C2-C3 -58°, 16.1